Reaction enthalpies from bond strengths, calculated (isolated molecules, 298.15 K, bond dissociation enthalpies in kJ/mol, ±1.8 kJ/mol)

NCCC(O)O + hydrogen fluoride, F → OC(O)CCF + ammonia, N
Broken: C-N in NCCC(O)O 371.3, F-H in hydrogen fluoride, F 570.3
Formed: C-F in OC(O)CCF 474.9, N-H in ammonia, N 448.6
ΔH = 941.6 - 923.5 = 18.1 kJ/mol